**Enthalpies of homolysis, calculated (isolated molecules, 298.15 K, ±0.5 kcal/mol)**

CCc1nc(Cl)c[nH]1:

bond	radicals formed	enthalpy of homolysis (kcal/mol)
C-C	methyl radical ([CH3]) + [CH2]c1nc(Cl)c[nH]1	77.3
C-H	C[CH]c1nc(Cl)c[nH]1 + hydrogen atom ([H])	86.3
N-H	CCC1=NC(Cl)=C[N]1 + hydrogen atom ([H])	89.9
C-Cl	CCc1n[c]c[nH]1 + chlorine atom ([Cl])	100.1
C-H	[CH2]Cc1nc(Cl)c[nH]1 + hydrogen atom ([H])	101.2
C-C	ethyl radical ([CH2]C) + Clc1c[nH][c]n1	109.6
C-H	CCc1nc(Cl)[c][nH]1 + hydrogen atom ([H])	121.8

O=C(O)C1CC(Br)CCC1=O:

bond	radicals formed	enthalpy of homolysis (kcal/mol)
C-Br	O=C(O)C1C[CH]CCC1=O + bromine atom ([Br])	71.4
C-C	O=[C]O + O=C1[CH]CC(Br)CC1	83.0
C-H	O=C(O)[C]1CC(Br)CCC1=O + hydrogen atom ([H])	86.7
C-H	O=C(O)C1CC(Br)C[CH]C1=O + hydrogen atom ([H])	90.8
C-H	O=C(O)C1CC(Br)[CH]CC1=O + hydrogen atom ([H])	96.3
C-H	O=C(O)C1[CH]C(Br)CCC1=O + hydrogen atom ([H])	96.5
C-H	O=C(O)C1C[C](Br)CCC1=O + hydrogen atom ([H])	98.7
C-O	O=[C]C1CC(Br)CCC1=O + hydroxyl radical ([OH])	110.1
O-H	[O]C(=O)C1CC(Br)CCC1=O + hydrogen atom ([H])	111.0

C=CCC1C=CCCC1:

bond	radicals formed	enthalpy of homolysis (kcal/mol)
C-C	allyl radical ([CH2]C=C) + [CH]1C=CCCC1	59.0
C-H	C=CC[C]1C=CCCC1 + hydrogen atom ([H])	82.2
C-H	C=CCC1C=C[CH]CC1 + hydrogen atom ([H])	83.8
C-H	C=C[CH]C1C=CCCC1 + hydrogen atom ([H])	85.9
C-H	C=CCC1C=CC[CH]C1 + hydrogen atom ([H])	98.7
C-H	C=CCC1[CH]CCC=C1 + hydrogen atom ([H])	99.0
C-C	vinyl radical ([CH]=C) + [CH2]C1C=CCCC1	101.1
C-H	C=[C]CC1C=CCCC1 + hydrogen atom ([H])	107.6
C-H	C=CCC1C=[C]CCC1 + hydrogen atom ([H])	109.0
C-H	C=CCC1[C]=CCCC1 + hydrogen atom ([H])	109.4
C-H	[CH]=CCC1C=CCCC1 + hydrogen atom ([H])	111.1

CP(C)C1OC1F:

bond	radicals formed	enthalpy of homolysis (kcal/mol)
C-P	methyl radical ([CH3]) + C[P]C1OC1F	74.8
C-P	C[P]C + FC1[CH]O1	78.0
C-H	CP(C)[C]1OC1F + hydrogen atom ([H])	98.3
C-H	[CH2]P(C)C1OC1F + hydrogen atom ([H])	98.9
C-H	CP(C)C1O[C]1F + hydrogen atom ([H])	105.0
C-F	CP(C)C1[CH]O1 + fluorine atom ([F])	121.7